# Conformers, computed (gas phase, atoms numbered as in the SMILES, hydrogens last, machine-learned potential, ±0.1 kcal/mol)

## CC(C)(C)c1ccc(CC(=O)O)o1

| conformer | shape | energy above the lowest (kcal/mol) |
| --- | --- | --- |
| 1 | C1-C2-C5-C6 -118°; C7-C8-C9-C10 -107°; C8-C9-C10-O11 9°; C9-C10-O12-H27 -179° | 0.00 |
| 2 | C1-C2-C5-C6 -121°; C7-C8-C9-C10 -120°; C8-C9-C10-O11 -130°; C9-C10-O12-H27 180° | 0.22 |
| 3 | C1-C2-C5-C6 118°; C7-C8-C9-C10 -2°; C8-C9-C10-O11 2°; C9-C10-O12-H27 -180° | 0.33 |

## CC(C)c1ccc(-c2ccc(C#N)cc2)o1

| conformer | shape | energy above the lowest (kcal/mol) |
| --- | --- | --- |
| 1 | C1-C2-C4-C5 -7°; C6-C7-C8-C9 173° | 0.00 |
| 2 | C1-C2-C4-C5 -118°; C6-C7-C8-C9 179° | 0.23 |
| 3 | C1-C2-C4-C5 -62°; C6-C7-C8-C9 180° | 1.46 |

## CC(C)c1ccc(-c2ccncc2)o1

| conformer | shape | energy above the lowest (kcal/mol) |
| --- | --- | --- |
| 1 | C1-C2-C4-C5 5°; C6-C7-C8-C9 5° | 0.00 |
| 2 | C1-C2-C4-C5 118°; C6-C7-C8-C9 -180° | 0.24 |

## CC(C)c1ccc(B(O)O)o1

| conformer | shape | energy above the lowest (kcal/mol) |
| --- | --- | --- |
| 1 | C1-C2-C4-C5 6°; C6-C7-B8-O9 1°; C7-B8-O9-H21 -180°; C7-B8-O10-H22 0° | 0.00 |
| 2 | C1-C2-C4-C5 -118°; C6-C7-B8-O9 2°; C7-B8-O9-H21 0°; C7-B8-O10-H22 -180° | 2.57 |
| 3 | C1-C2-C4-C5 -60°; C6-C7-B8-O9 -1°; C7-B8-O9-H21 -1°; C7-B8-O10-H22 -180° | 3.73 |

## CC(C)c1ccc([C@H]2CO2)o1

| conformer | shape | energy above the lowest (kcal/mol) |
| --- | --- | --- |
| 1 | C1-C2-C4-C5 120°; C6-C7-C8-C9 -59° | 0.00 |
| 2 | C1-C2-C4-C5 -121°; C6-C7-C8-C9 -60° | 0.01 |
| 3 | C1-C2-C4-C5 -119°; C6-C7-C8-C9 -59° | 0.30 |
| 4 | C1-C2-C4-C5 117°; C6-C7-C8-C9 -14° | 0.45 |

## CC(C)c1ccc(CF)o1

| conformer | shape | energy above the lowest (kcal/mol) |
| --- | --- | --- |
| 1 | C1-C2-C4-C5 -3°; C6-C7-C8-F9 103° | 0.00 |
| 2 | C1-C2-C4-C5 -118°; C6-C7-C8-F9 -102° | 0.25 |
| 3 | C1-C2-C4-C5 -62°; C6-C7-C8-F9 0° | 3.29 |